Reaction thermochemistry (computed, isolated molecules, 298.15 K, ±0.5 to 1.2 kcal/mol):

reaction	heat of reaction (kcal/mol)
OCOc1cccc(Cl)n1 + Cl (hydrogen chloride) -> OCOc1ccccn1 + ClCl (chlorine)	30.4
OCOc1ccnc(Cl)c1 + Cl (hydrogen chloride) -> OCOc1ccncc1 + ClCl (chlorine)	30.8
O=COc1nnc(F)s1 + [H][H] (hydrogen) -> OCOc1nnc(F)s1	-14.2
O=CSc1nc(O)no1 + [H][H] (hydrogen) -> OCSc1nc(O)no1	-19.1
O=CSc1ncco1 + [H][H] (hydrogen) -> OCSc1ncco1	-18.5
O=S1CCc2c(ccc(NC3CCCC4CCCC43)c2CO)C1 + O (water) -> OCc1c(NC2CCCC3CCCC32)ccc2c1CCSC2 + OO (hydrogen peroxide)	51.4
OCc1c(NO)nc(Cl)n1CNC1CCC2CCSC21 + Cl (hydrogen chloride) -> OCc1c(NO)ncn1CNC1CCC2CCSC21 + ClCl (chlorine)	26.4
Cc1nnc(C(F)(F)F)cc1CO + FC(F)F (fluoroform) -> OCc1cc(C(F)(F)F)nnc1C(F)(F)F + C (methane)	1.9